## Geometry and vibrations of CN(C/C=N\O)c1nncs1, C5H8N4OS, calculated (gas phase, Å, at the energy minimum)

Harmonic vibrations (cm^-1): 38, 58, 68, 125, 157, 197, 238, 274, 333, 400, 415, 455, 537, 565, 626, 638, 653, 689, 763, 792, 875, 901, 911, 948, 980, 1069, 1081, 1150, 1165, 1220, 1254, 1311, 1327, 1363, 1384, 1396, 1460, 1473, 1478, 1498, 1507, 1565, 1704, 3013, 3100, 3101, 3148, 3162, 3198, 3247, 3847
Zero-point energy: 89.9 kcal/mol
Entropy at 298.15 K (vibrations below 60 cm^-1 counted as 60): 436.4 J/(mol K)
Rotational constants (GHz): 2.275, 0.566, 0.495

19
C5H8N4OS
C 1.02 0.76 0.48
H 2.46 2.76 2.87
C -0.70 1.04 -1.20
H -0.38 2.06 -1.36
N 1.69 0.02 1.32
H -0.54 -1.77 1.32
C -0.79 -1.69 0.27
N 0.39 0.27 -0.63
C 0.25 -1.19 -0.69
C 2.06 2.02 2.19
H 1.21 -1.62 -0.43
O -2.27 -1.86 -1.38
N 2.30 0.76 2.29
N -1.99 -2.01 -0.01
H -1.59 1.03 -0.57
S 1.05 2.46 0.85
H -3.18 -2.17 -1.43
H -0.96 0.60 -2.17
H -0.01 -1.45 -1.71